Heats of reaction (calculated, gas phase, 298.15 K, ±0.6 to 1.2 kcal/mol)

{"reaction": "C=Cc1cc(SC)n[nH]1 + Br = CSc1cc(C(C)Br)[nH]n1", "delta_h_kcal_per_mol": -16.0, "gibbs_energy_of_reaction_kcal_per_mol": -4.8, "log10_k": 3.5}
{"reaction": "C=Cc1cc(SC)n[nH]1 + Br = CSc1cc(CCBr)[nH]n1", "delta_h_kcal_per_mol": -15.0, "gibbs_energy_of_reaction_kcal_per_mol": -3.8, "log10_k": 2.8}
{"reaction": "C=Cc1cc(SC)n[nH]1 + [H][H] = CCc1cc(SC)n[nH]1", "delta_h_kcal_per_mol": -28.1, "gibbs_energy_of_reaction_kcal_per_mol": -19.6, "log10_k": 14.3}
{"reaction": "C=Cc1cc(SC)n[nH]1 + O = CSc1cc(CCO)[nH]n1", "delta_h_kcal_per_mol": -8.7, "gibbs_energy_of_reaction_kcal_per_mol": 2.8, "log10_k": -2.0}
{"reaction": "CC(=O)CNC(=O)NCC(C)C + CO = COC(C)(O)CNC(=O)NCC(C)C", "delta_h_kcal_per_mol": -11.6, "gibbs_energy_of_reaction_kcal_per_mol": 3.2, "log10_k": -2.3}
{"reaction": "CC(=O)CNC(=O)NCC(C)C + ClCl = CC(=O)CNC(=O)NC(Cl)C(C)C + Cl", "delta_h_kcal_per_mol": -32.9, "gibbs_energy_of_reaction_kcal_per_mol": -31.8, "log10_k": 23.3}
{"reaction": "CC(=O)CNC(=O)NCC(C)C + C#N = CC(C)CNC(=O)NCC(C)(O)C#N", "delta_h_kcal_per_mol": -11.1, "gibbs_energy_of_reaction_kcal_per_mol": 1.0, "log10_k": -0.7}
{"reaction": "CC(=O)CNC(=O)NCC(C)C + CN = CN=C(C)CNC(=O)NCC(C)C + O", "delta_h_kcal_per_mol": -1.5, "gibbs_energy_of_reaction_kcal_per_mol": 0.1, "log10_k": -0.1}
{"reaction": "Nc1nnc(S(=O)(=O)C2CCCOC2)c(OC(F)(F)F)n1 + ClCl = Nc1nnc(S(=O)(=O)C2COCCC2Cl)c(OC(F)(F)F)n1 + Cl", "delta_h_kcal_per_mol": -27.4, "gibbs_energy_of_reaction_kcal_per_mol": -26.7, "log10_k": 19.5}
{"reaction": "COC(=O)CS(C)(=O)=O + ClCl = CS(=O)(=O)CC(=O)OCCl + Cl", "delta_h_kcal_per_mol": -27.3, "gibbs_energy_of_reaction_kcal_per_mol": -26.5, "log10_k": 19.4}
{"reaction": "COC(=O)CS(C)(=O)=O + ClCl = COC(=O)C(Cl)S(C)(=O)=O + Cl", "delta_h_kcal_per_mol": -22.2, "gibbs_energy_of_reaction_kcal_per_mol": -21.5, "log10_k": 15.8}
{"reaction": "COC(=O)CS(C)(=O)=O + C = COC(C)=O + CS(C)(=O)=O", "delta_h_kcal_per_mol": -0.3, "gibbs_energy_of_reaction_kcal_per_mol": -2.7, "log10_k": 2.0}
{"reaction": "COC(=O)CS(C)(=O)=O + C = CCS(C)(=O)=O + COC=O", "delta_h_kcal_per_mol": 6.1, "gibbs_energy_of_reaction_kcal_per_mol": 3.8, "log10_k": -2.8}
{"reaction": "ClC=Cc1ccc(Cl)cc1 + C=CC=C = Clc1ccc(C2CC=CCC2Cl)cc1", "delta_h_kcal_per_mol": -40.2, "gibbs_energy_of_reaction_kcal_per_mol": -24.9, "log10_k": 18.2}
{"reaction": "ClC=Cc1ccc(Cl)cc1 + Cl = ClCC(Cl)c1ccc(Cl)cc1", "delta_h_kcal_per_mol": -12.7, "gibbs_energy_of_reaction_kcal_per_mol": -1.5, "log10_k": 1.1}
{"reaction": "ClC=Cc1ccc(Cl)cc1 + O[N+](=O)[O-] = O=[N+]([O-])c1cc(Cl)ccc1C=CCl + O", "delta_h_kcal_per_mol": -24.8, "gibbs_energy_of_reaction_kcal_per_mol": -22.8, "log10_k": 16.7}
{"reaction": "ClC=Cc1ccc(Cl)cc1 + [H][H] = ClCCc1ccc(Cl)cc1", "delta_h_kcal_per_mol": -28.4, "gibbs_energy_of_reaction_kcal_per_mol": -19.7, "log10_k": 14.5}
{"reaction": "C=C(C=CS(C)(=O)=O)[Si](C)(C)C + Br = C[Si](C)(C)C(C=CS(C)(=O)=O)CBr", "delta_h_kcal_per_mol": -15.3, "gibbs_energy_of_reaction_kcal_per_mol": -4.4, "log10_k": 3.2}
{"reaction": "C=C(C=CS(C)(=O)=O)[Si](C)(C)C + C = C=C[Si](C)(C)C + CC=CS(C)(=O)=O", "delta_h_kcal_per_mol": 7.5, "gibbs_energy_of_reaction_kcal_per_mol": 4.4, "log10_k": -3.2}
{"reaction": "C=C(C=CS(C)(=O)=O)[Si](C)(C)C + C = C=C(C)[Si](C)(C)C + C=CS(C)(=O)=O", "delta_h_kcal_per_mol": 10.7, "gibbs_energy_of_reaction_kcal_per_mol": 7.9, "log10_k": -5.8}
{"reaction": "C=C(C=CS(C)(=O)=O)[Si](C)(C)C + [H][H] = C=C(CCS(C)(=O)=O)[Si](C)(C)C", "delta_h_kcal_per_mol": -27.1, "gibbs_energy_of_reaction_kcal_per_mol": -18.2, "log10_k": 13.3}
{"reaction": "CCc1nc(C(C)=O)c[nH]1 + C#N = CCc1nc(C(C)(O)C#N)c[nH]1", "delta_h_kcal_per_mol": -8.0, "gibbs_energy_of_reaction_kcal_per_mol": 3.8, "log10_k": -2.8}
{"reaction": "CCc1nc(C(C)=O)c[nH]1 + [H][H] = CCc1nc(C(C)O)c[nH]1", "delta_h_kcal_per_mol": -11.5, "gibbs_energy_of_reaction_kcal_per_mol": -2.3, "log10_k": 1.7}
{"reaction": "CCc1nc(C(C)=O)c[nH]1 + O = CCc1nc(C(C)(O)O)c[nH]1", "delta_h_kcal_per_mol": -1.8, "gibbs_energy_of_reaction_kcal_per_mol": 10.2, "log10_k": -7.5}
{"reaction": "CCc1nc(C(C)=O)c[nH]1 + O[N+](=O)[O-] = CCc1nc(C(C)=O)c([N+](=O)[O-])[nH]1 + O", "delta_h_kcal_per_mol": -21.6, "gibbs_energy_of_reaction_kcal_per_mol": -20.1, "log10_k": 14.8}
{"reaction": "C#Cc1cccc(NC(=O)CCO)c1 = C#Cc1cccc(NC(=O)CC=O)c1 + [H][H]", "delta_h_kcal_per_mol": 18.9, "gibbs_energy_of_reaction_kcal_per_mol": 9.9, "log10_k": -7.2}
{"reaction": "C#Cc1cccc(NC(=O)CCO)c1 = C#Cc1cccc(NC(=O)C=C)c1 + O", "delta_h_kcal_per_mol": 10.5, "gibbs_energy_of_reaction_kcal_per_mol": -1.0, "log10_k": 0.7}
{"reaction": "C#Cc1cccc(NC(=O)CCO)c1 + ClCl = C#Cc1cc(NC(=O)CCO)ccc1Cl + Cl", "delta_h_kcal_per_mol": -27.8, "gibbs_energy_of_reaction_kcal_per_mol": -27.3, "log10_k": 20.0}
{"reaction": "C#Cc1cccc(NC(=O)CCO)c1 + O[N+](=O)[O-] = C#Cc1cccc(NC(=O)CCO)c1[N+](=O)[O-] + O", "delta_h_kcal_per_mol": -25.3, "gibbs_energy_of_reaction_kcal_per_mol": -23.5, "log10_k": 17.2}
{"reaction": "CN(C)COc1oncc1C(F)(Cl)n1cnnn1 + ClCl = CN(C)COc1onc(Cl)c1C(F)(Cl)n1cnnn1 + Cl", "delta_h_kcal_per_mol": -25.0, "gibbs_energy_of_reaction_kcal_per_mol": -24.4, "log10_k": 17.9}
{"reaction": "CN(C)COc1oncc1C(F)(Cl)n1cnnn1 + O[N+](=O)[O-] = CN(C)COc1onc([N+](=O)[O-])c1C(F)(Cl)n1cnnn1 + O", "delta_h_kcal_per_mol": -17.6, "gibbs_energy_of_reaction_kcal_per_mol": -16.2, "log10_k": 11.9}
{"reaction": "CN(C)COc1oncc1C(F)(Cl)n1cnnn1 + O[N+](=O)[O-] = CN(C)COc1oncc1C(F)(Cl)n1nnnc1[N+](=O)[O-] + O", "delta_h_kcal_per_mol": -12.5, "gibbs_energy_of_reaction_kcal_per_mol": -10.8, "log10_k": 7.9}
{"reaction": "CN(C)COc1oncc1C(F)(Cl)n1cnnn1 + ClCl = CN(C)C(Cl)Oc1oncc1C(F)(Cl)n1cnnn1 + Cl", "delta_h_kcal_per_mol": -28.4, "gibbs_energy_of_reaction_kcal_per_mol": -27.5, "log10_k": 20.2}
{"reaction": "O=CN(C1CCCOC1)S(=O)(=O)c1c(C(=O)O)cccc1[N+](=O)[O-] + ClCl = O=CN(C1CCCOC1)S(=O)(=O)c1c([N+](=O)[O-])ccc(Cl)c1C(=O)O + Cl", "delta_h_kcal_per_mol": -26.7, "gibbs_energy_of_reaction_kcal_per_mol": -25.9, "log10_k": 19.0}
{"reaction": "O=CN(C1CCCOC1)S(=O)(=O)c1c(C(=O)O)cccc1[N+](=O)[O-] + CO = COC(=O)c1cccc([N+](=O)[O-])c1S(=O)(=O)N(C=O)C1CCCOC1 + O", "delta_h_kcal_per_mol": -8.0, "gibbs_energy_of_reaction_kcal_per_mol": -6.7, "log10_k": 4.9}
{"reaction": "O=CN(C1CCCOC1)S(=O)(=O)c1c(C(=O)O)cccc1[N+](=O)[O-] + OO = O=C(O)c1cccc([N+](=O)[O-])c1S(=O)(=O)N(C(=O)O)C1CCCOC1 + O", "delta_h_kcal_per_mol": -77.7, "gibbs_energy_of_reaction_kcal_per_mol": -76.1, "log10_k": 55.8}
{"reaction": "O=CN(C1CCCOC1)S(=O)(=O)c1c(C(=O)O)cccc1[N+](=O)[O-] + ClCl = O=CN(C1CCCOC1Cl)S(=O)(=O)c1c(C(=O)O)cccc1[N+](=O)[O-] + Cl", "delta_h_kcal_per_mol": -30.4, "gibbs_energy_of_reaction_kcal_per_mol": -29.4, "log10_k": 21.5}
{"reaction": "COC(=O)CNS(=O)(=O)c1cccc(C(C)C)c1 + ClCl = COC(=O)CNS(=O)(=O)c1ccc(Cl)c(C(C)C)c1 + Cl", "delta_h_kcal_per_mol": -29.0, "gibbs_energy_of_reaction_kcal_per_mol": -27.7, "log10_k": 20.3}
{"reaction": "COC(=O)CNS(=O)(=O)c1cccc(C(C)C)c1 + ClCl = COC(=O)CNS(=O)(=O)c1cccc(C(C)C)c1Cl + Cl", "delta_h_kcal_per_mol": -25.1, "gibbs_energy_of_reaction_kcal_per_mol": -23.8, "log10_k": 17.5}
{"reaction": "COC(=O)CNS(=O)(=O)c1cccc(C(C)C)c1 + O = CC(C)c1cccc(S(=O)(=O)NCC(=O)O)c1 + CO", "delta_h_kcal_per_mol": 5.8, "gibbs_energy_of_reaction_kcal_per_mol": 4.3, "log10_k": -3.2}
{"reaction": "COC(=O)CNS(=O)(=O)c1cccc(C(C)C)c1 + C = CNS(=O)(=O)c1cccc(C(C)C)c1 + COC(C)=O", "delta_h_kcal_per_mol": 4.0, "gibbs_energy_of_reaction_kcal_per_mol": 0.1, "log10_k": -0.1}
{"reaction": "O=Cc1cc2ccc(O)cc2o1 + OO = O=C(O)c1cc2ccc(O)cc2o1 + O", "delta_h_kcal_per_mol": -85.9, "gibbs_energy_of_reaction_kcal_per_mol": -84.5, "log10_k": 62.0}
{"reaction": "O=Cc1cc2ccc(O)cc2o1 + O[N+](=O)[O-] = O=Cc1cc2cc([N+](=O)[O-])c(O)cc2o1 + O", "delta_h_kcal_per_mol": -32.3, "gibbs_energy_of_reaction_kcal_per_mol": -30.4, "log10_k": 22.3}
{"reaction": "O=Cc1cc2ccc(O)cc2o1 + O = Oc1ccc2cc(C(O)O)oc2c1", "delta_h_kcal_per_mol": -3.7, "gibbs_energy_of_reaction_kcal_per_mol": 7.4, "log10_k": -5.4}
{"reaction": "O=Cc1cc2ccc(O)cc2o1 + ClCl = O=Cc1cc2ccc(O)c(Cl)c2o1 + Cl", "delta_h_kcal_per_mol": -28.4, "gibbs_energy_of_reaction_kcal_per_mol": -27.8, "log10_k": 20.4}